Deprotonation enthalpies (computed, gas phase, 298.15 K, ±2 kJ/mol):

C=CCCC(N)CC:

| ion formed | atom | deprotonation enthalpy (kJ/mol) |
| --- | --- | --- |
| C=CCCC([NH-])CC | N | 1630 |

CC(=O)OCC(CF)C(=O)O:

| ion formed | atom | deprotonation enthalpy (kJ/mol) |
| --- | --- | --- |
| CC(=O)OCC(CF)C(=O)[O-] | O | 1396 |
| CC(=O)OC[C-](CF)C(=O)O | C | 1454 |
| [CH2-]C(=O)OCC(CF)C(=O)O | C | 1459 |

CC(=O)CNC(=O)C(N)C=O:

| ion formed | atom | deprotonation enthalpy (kJ/mol) |
| --- | --- | --- |
| CC(=O)CNC(=O)[C-](N)C=O | C | 1413 |
| CC(=O)C[N-]C(=O)C(N)C=O | N | 1429 |
| CC(=O)[CH-]NC(=O)C(N)C=O | C | 1467 |
| [CH2-]C(=O)CNC(=O)C(N)C=O | C | 1484 |
| CC(=O)CNC(=O)C([NH-])C=O | N | 1521 |

O=P(O)(O)OCC(O)F:

| ion formed | atom | deprotonation enthalpy (kJ/mol) |
| --- | --- | --- |
| O=P([O-])(O)OCC(O)F | O | 1322 |